Conformers (computed, isolated molecules, atoms numbered as in the SMILES, hydrogens last, machine-learned potential, ±0.4 kJ/mol)

CCc1cc(OC(=O)c2ocnc2C)nnc1C=O:

conformer,shape,energy above the lowest (kJ/mol)
1,C1-C2-C3-C4 97°; C4-C5-O6-C7 -57°; C5-O6-C7-O8 0°; O6-C7-C9-O10 -1°; N16-C17-C18-O19 -177°,0.0
2,C1-C2-C3-C4 -98°; C4-C5-O6-C7 -51°; C5-O6-C7-O8 1°; O6-C7-C9-O10 -177°; N16-C17-C18-O19 177°,0.9
3,C1-C2-C3-C4 99°; C4-C5-O6-C7 -96°; C5-O6-C7-O8 6°; O6-C7-C9-O10 1°; N16-C17-C18-O19 -178°,1.3
4,C1-C2-C3-C4 -1°; C4-C5-O6-C7 48°; C5-O6-C7-O8 -1°; O6-C7-C9-O10 175°; N16-C17-C18-O19 -179°,1.7
5,C1-C2-C3-C4 98°; C4-C5-O6-C7 101°; C5-O6-C7-O8 -7°; O6-C7-C9-O10 -1°; N16-C17-C18-O19 -176°,3.8

CCc1cc(OC(C)(C)c2nc(F)n[nH]2)cc(C)c1S(C)(=O)=O:

conformer,shape,energy above the lowest (kJ/mol)
1,C1-C2-C3-C4 82°; C4-C5-O6-C7 14°; C5-O6-C7-C8 61°; O6-C7-C10-N11 151°; C17-C19-S20-C21 99°,0.0
2,C1-C2-C3-C4 84°; C4-C5-O6-C7 -164°; C5-O6-C7-C8 56°; O6-C7-C10-N11 153°; C17-C19-S20-C21 93°,1.6
3,C1-C2-C3-C4 84°; C4-C5-O6-C7 164°; C5-O6-C7-C8 -177°; O6-C7-C10-N11 -153°; C17-C19-S20-C21 96°,2.1
4,C1-C2-C3-C4 83°; C4-C5-O6-C7 -89°; C5-O6-C7-C8 67°; O6-C7-C10-N11 -179°; C17-C19-S20-C21 94°,4.0
5,C1-C2-C3-C4 -98°; C4-C5-O6-C7 -93°; C5-O6-C7-C8 -63°; O6-C7-C10-N11 178°; C17-C19-S20-C21 77°,8.0

CCc1cc(OC(F)(F)F)ccc1F:

conformer,shape,energy above the lowest (kJ/mol)
1,C1-C2-C3-C4 101°; C4-C5-O6-C7 90°; C5-O6-C7-F8 179°,0.0
2,C1-C2-C3-C4 101°; C4-C5-O6-C7 178°; C5-O6-C7-F8 -60°,3.2
3,C1-C2-C3-C4 99°; C4-C5-O6-C7 -4°; C5-O6-C7-F8 63°,3.3
4,C1-C2-C3-C4 1°; C4-C5-O6-C7 -1°; C5-O6-C7-F8 61°,5.2

CCc1cc(OC)ncc1NS(=O)(=O)[C@@]1(N)CSCS1:

conformer,shape,energy above the lowest (kJ/mol)
1,C1-C2-C3-C4 -100°; C4-C5-O6-C7 180°; C9-C10-N11-S12 -64°; C10-N11-S12-O13 160°; N11-S12-C15-N16 61°,0.0
2,C1-C2-C3-C4 102°; C4-C5-O6-C7 179°; C9-C10-N11-S12 85°; C10-N11-S12-O13 49°; N11-S12-C15-N16 61°,3.0
3,C1-C2-C3-C4 80°; C4-C5-O6-C7 -179°; C9-C10-N11-S12 -98°; C10-N11-S12-O13 17°; N11-S12-C15-N16 64°,5.6
4,C1-C2-C3-C4 97°; C4-C5-O6-C7 180°; C9-C10-N11-S12 104°; C10-N11-S12-O13 9°; N11-S12-C15-N16 -177°,7.3
5,C1-C2-C3-C4 101°; C4-C5-O6-C7 -179°; C9-C10-N11-S12 98°; C10-N11-S12-O13 41°; N11-S12-C15-N16 74°,7.5

CCc1cc(O[C@@]23CC[C@@H]2SCO3)ccc1NC(=O)C1CCC1:

conformer,shape,energy above the lowest (kJ/mol)
1,C1-C2-C3-C4 100°; C4-C5-O6-C7 -162°; C5-O6-C7-C8 59°; C15-C16-N17-C18 6°; C16-N17-C18-O19 0°,0.0
2,C1-C2-C3-C4 100°; C4-C5-O6-C7 -159°; C5-O6-C7-C8 56°; C15-C16-N17-C18 -4°; C16-N17-C18-O19 3°,0.7
3,C1-C2-C3-C4 67°; C4-C5-O6-C7 13°; C5-O6-C7-C8 61°; C15-C16-N17-C18 -115°; C16-N17-C18-O19 -5°,0.9
4,C1-C2-C3-C4 98°; C4-C5-O6-C7 80°; C5-O6-C7-C8 179°; C15-C16-N17-C18 14°; C16-N17-C18-O19 -2°,4.7
5,C1-C2-C3-C4 99°; C4-C5-O6-C7 173°; C5-O6-C7-C8 -160°; C15-C16-N17-C18 15°; C16-N17-C18-O19 -2°,5.2

CCc1cc(O[C@@]23CC[C@H]2SCO3)ccc1NC(=O)C1CCC1:

conformer,shape,energy above the lowest (kJ/mol)
1,C1-C2-C3-C4 1°; C4-C5-O6-C7 -166°; C5-O6-C7-C8 71°; C15-C16-N17-C18 -17°; C16-N17-C18-O19 4°,0.0
2,C1-C2-C3-C4 -100°; C4-C5-O6-C7 -163°; C5-O6-C7-C8 70°; C15-C16-N17-C18 -8°; C16-N17-C18-O19 1°,0.9
3,C1-C2-C3-C4 100°; C4-C5-O6-C7 13°; C5-O6-C7-C8 73°; C15-C16-N17-C18 -16°; C16-N17-C18-O19 1°,1.2
4,C1-C2-C3-C4 -99°; C4-C5-O6-C7 -168°; C5-O6-C7-C8 72°; C15-C16-N17-C18 -10°; C16-N17-C18-O19 -1°,1.8
5,C1-C2-C3-C4 0°; C4-C5-O6-C7 19°; C5-O6-C7-C8 70°; C15-C16-N17-C18 -1°; C16-N17-C18-O19 -1°,3.5